# Vibrations, calculated (gas phase, harmonic)

## CC(=O)N[C@@H]1C[C@@H](CNN)N(C)c2c(C(C)=O)cccc21, C15H22N4O2

Vibrational wavenumbers, cm⁻¹: 29, 35, 49, 56, 60, 73, 79, 116, 139, 154, 163, 171, 192, 209, 228, 241, 269, 299, 305, 319, 340, 345, 359, 369, 387, 405, 455, 469, 509, 524, 537, 576, 581, 609, 628, 635, 655, 664, 751, 762, 777, 802, 853, 869, 905, 926, 937, 963, 976, 982, 990, 1000, 1016, 1023, 1042, 1059, 1073, 1097, 1119, 1136, 1138, 1152, 1158, 1163, 1179, 1202, 1216, 1227, 1258, 1261, 1280, 1281, 1322, 1340, 1346, 1359, 1366, 1372, 1385, 1394, 1404, 1408, 1424, 1452, 1480, 1480, 1487, 1490, 1492, 1497, 1501, 1506, 1514, 1531, 1541, 1548, 1612, 1647, 1680, 1714, 1738, 2939, 2993, 3014, 3048, 3052, 3056, 3064, 3073, 3080, 3111, 3123, 3126, 3140, 3148, 3160, 3172, 3197, 3214, 3409, 3497, 3553, 3649
Zero-point energy: 961 kJ/mol
Entropy at 298.15 K (vibrations below 60 cm^-1 counted as 60): 631.5 J/(mol K)
Rotational constants (GHz): 0.413, 0.248, 0.184

## CC(=O)N[C@@H]1C[C@H](CNN)N(C)c2c(C(C)=O)cccc21, C15H22N4O2

Vibrational wavenumbers, cm⁻¹: 25, 38, 52, 56, 59, 78, 81, 119, 146, 151, 164, 174, 202, 223, 225, 242, 266, 303, 307, 320, 331, 338, 359, 364, 398, 461, 470, 488, 501, 505, 546, 566, 590, 595, 619, 625, 657, 687, 688, 758, 773, 789, 858, 863, 914, 936, 944, 961, 976, 988, 996, 1004, 1018, 1042, 1058, 1061, 1077, 1106, 1119, 1140, 1145, 1152, 1159, 1173, 1182, 1198, 1217, 1230, 1253, 1258, 1274, 1294, 1314, 1340, 1353, 1358, 1362, 1373, 1387, 1392, 1402, 1409, 1415, 1452, 1478, 1480, 1487, 1490, 1495, 1496, 1499, 1505, 1514, 1539, 1542, 1548, 1612, 1644, 1680, 1713, 1747, 2944, 2986, 3016, 3046, 3049, 3052, 3055, 3057, 3081, 3114, 3115, 3123, 3133, 3158, 3161, 3183, 3199, 3214, 3412, 3494, 3553, 3630
Zero-point energy: 961 kJ/mol
Entropy at 298.15 K (vibrations below 60 cm^-1 counted as 60): 629.3 J/(mol K)
Rotational constants (GHz): 0.428, 0.231, 0.170

## C#Cc1nc(S(C)(=O)=O)c[nH]1, C6H6N2O2S

Vibrational wavenumbers, cm⁻¹: 48, 93, 102, 167, 183, 212, 294, 315, 328, 404, 441, 505, 539, 557, 587, 634, 639, 670, 695, 726, 784, 820, 967, 978, 993, 1012, 1107, 1174, 1226, 1288, 1351, 1369, 1382, 1431, 1458, 1465, 1523, 1569, 2185, 3062, 3170, 3179, 3297, 3460, 3661
Zero-point energy: 311 kJ/mol
Entropy at 298.15 K (vibrations below 60 cm^-1 counted as 60): 422.3 J/(mol K)
Rotational constants (GHz): 2.543, 0.561, 0.510

## C[Si](C)(C[N+](=O)[O-])C1CCCCC1, C9H19NO2Si

Vibrational wavenumbers, cm⁻¹: 19, 38, 60, 87, 101, 126, 143, 154, 169, 183, 193, 230, 243, 293, 327, 339, 422, 438, 481, 497, 570, 659, 692, 709, 722, 730, 758, 779, 798, 827, 841, 854, 864, 881, 903, 916, 932, 945, 1024, 1053, 1062, 1091, 1117, 1132, 1192, 1199, 1218, 1225, 1290, 1291, 1298, 1300, 1311, 1328, 1363, 1376, 1384, 1388, 1394, 1405, 1452, 1457, 1462, 1468, 1471, 1484, 1488, 1490, 1495, 1508, 1592, 2984, 2999, 3005, 3014, 3021, 3024, 3029, 3031, 3061, 3071, 3073, 3073, 3079, 3090, 3111, 3116, 3116, 3118, 3164
Zero-point energy: 723 kJ/mol
Entropy at 298.15 K (vibrations below 60 cm^-1 counted as 60): 524.2 J/(mol K)
Rotational constants (GHz): 0.983, 0.467, 0.395

## N#Cc1ccc(NC(=S)NOC(F)(F)F)cc1, C9H6F3N3OS

Vibrational wavenumbers, cm⁻¹: 20, 28, 46, 57, 80, 108, 135, 161, 195, 244, 266, 316, 358, 387, 411, 456, 469, 502, 544, 548, 561, 567, 609, 620, 650, 652, 690, 720, 750, 762, 811, 838, 856, 891, 953, 969, 986, 1037, 1042, 1136, 1197, 1199, 1225, 1239, 1261, 1276, 1306, 1323, 1344, 1382, 1441, 1486, 1547, 1575, 1636, 1661, 2282, 3183, 3210, 3215, 3247, 3554, 3590
Zero-point energy: 394 kJ/mol
Entropy at 298.15 K (vibrations below 60 cm^-1 counted as 60): 524.7 J/(mol K)
Rotational constants (GHz): 0.892, 0.181, 0.157